## Calculated isomers of C14H19FO4S3 (isolated molecules, 298.15 K, ±0.3 kcal/mol)

isomer: enthalpy above the lowest of these (kcal/mol)
C#C[C@@]1(S(=O)(=O)[C@@H]2CCOCO2)CSC[C@H]2C[C@@H](F)SC[C@@H]21: 7.1
C#C[C@@]1(S(=O)(=O)[C@@H]2CCOCO2)CSC[C@H]2C[C@H](F)SC[C@@H]21: 6.1
C#C[C@@]1(S(=O)(=O)[C@@H]2CCOCO2)CSC[C@@H]2C[C@H](F)SC[C@@H]21: 4.0
C#C[C@@]1(S(=O)(=O)[C@@H]2CCOCO2)CSC[C@@H]2C[C@@H](F)SC[C@H]21: 0.0